Computed deprotonation enthalpies (isolated molecules, 298.15 K, from a machine-learned potential, ±0.5 kcal/mol)

**N#CCC(=O)OCCO**

ion formed: atom | deprotonation enthalpy (kcal/mol)
N#C[CH-]C(=O)OCCO: C | 332.3
N#CCC(=O)OCC[O-]: O | 364.5

**CSC(O)C(=O)OCN**

CS[C-](O)C(=O)OCN: C | 361.4

**OCCC1CCCCC1**

[O-]CCC1CCCCC1: O | 374.8

**NC=CC1CC1**

[NH-]C=CC1CC1: N | 372.8

**OB(O)c1nn[nH]n1**

OB(O)c1nn[n-]n1: N | 333.1
[O-]B(O)c1nn[nH]n1: O | 346.3